Electron affinities of radicals (computed, gas phase, 298.15 K, ±1.9 kJ/mol)

{"radical": "Cc1coc(C[NH])n1", "anion": "Cc1coc(C[NH-])n1", "electron_affinity_kj_per_mol": 101.9}